## Isomers, calculated (gas phase, 298.15 K, ±0.6 kcal/mol)

### C14H15Cl

isomer: ΔH relative to the lowest isomer listed (kcal/mol)
CC[C@H]1C=C[C@@H](c2ccc(Cl)cc2)C=C1: 0.0
C=C[C@@H]1CCC=C[C@H]1c1ccc(Cl)cc1: 2.7
Cc1ccc(/C=C/C=C/C=C/CCl)cc1: 8.4
ClC/C=C/C=C/C=C/Cc1ccccc1: 13.6
C#CC[C@@H]1CC[C@H](c2ccc(Cl)cc2)C1: 19.7
C=C(/C=C/c1ccc(Cl)cc1)C1CCC1: 20.1

### C8H16N4OSi

C[Si](C)(C)c1cc([C@@H](N)C(N)=O)n[nH]1: 0.0
C[Si](C)(C)c1ccnc(N(O)CN)n1: 41.8